Reaction energies (calculated, isolated molecules, 298.15 K, ±0.4 kcal/mol)

reaction: type; reaction enthalpy (kcal/mol); Gibbs energy of reaction (kcal/mol); log10 K
- CC#COC + C → C#COC + CC: exchange of groups with methane; 5.4; 5.7; -4.2